Bond dissociation enthalpy by substituent, computed (gas phase, 298.15 K, ±0.5 kcal/mol)

substituent: molecule | product | bond dissociation enthalpy (kcal/mol)
isopropyl: CC(C)c1ccc(CC(=O)O)cc1 | CC(C)c1c[c]c(CC(=O)O)cc1 + [H] | 112.7
carboxymethyl: O=C(O)Cc1ccc(CC(=O)O)cc1 | O=C(O)Cc1[c]cc(CC(=O)O)cc1 + [H] | 112.9
chloro: O=C(O)Cc1ccc(Cl)cc1 | O=C(O)Cc1[c]cc(Cl)cc1 + [H] | 112.9
hydroxy: O=C(O)Cc1ccc(O)cc1 | O=C(O)Cc1[c]cc(O)cc1 + [H] | 113.0
H: O=C(O)Cc1ccccc1 | O=C(O)Cc1[c]cccc1 + [H] | 113.0
methyl: Cc1ccc(CC(=O)O)cc1 | Cc1c[c]c(CC(=O)O)cc1 + [H] | 112.7
acetyl: CC(=O)c1ccc(CC(=O)O)cc1 | CC(=O)c1c[c]c(CC(=O)O)cc1 + [H] | 112.6
methoxy: COc1ccc(CC(=O)O)cc1 | COc1c[c]c(CC(=O)O)cc1 + [H] | 113.0
mercapto: O=C(O)Cc1ccc(S)cc1 | O=C(O)Cc1[c]cc(S)cc1 + [H] | 113.0
acetoxy: CC(=O)Oc1ccc(CC(=O)O)cc1 | CC(=O)Oc1c[c]c(CC(=O)O)cc1 + [H] | 113.0
trifluoromethyl: O=C(O)Cc1ccc(C(F)(F)F)cc1 | O=C(O)Cc1[c]cc(C(F)(F)F)cc1 + [H] | 113.3
cyclopropyl: O=C(O)Cc1ccc(C2CC2)cc1 | O=C(O)Cc1[c]cc(C2CC2)cc1 + [H] | 113.0

methyl: CNC(=O)c1cccc(C)c1 | [CH3] + Cc1cccc(C([NH])=O)c1 | 93.1
hydroxymethyl: CNC(=O)c1cccc(CO)c1 | [CH3] + [NH]C(=O)c1cccc(CO)c1 | 93.3
formyl: CNC(=O)c1cccc(C=O)c1 | [CH3] + [NH]C(=O)c1cccc(C=O)c1 | 94.0
chloro: CNC(=O)c1cccc(Cl)c1 | [CH3] + [NH]C(=O)c1cccc(Cl)c1 | 93.6
cyano: CNC(=O)c1cccc(C#N)c1 | [CH3] + N#Cc1cccc(C([NH])=O)c1 | 94.0
methoxycarbonyl: CNC(=O)c1cccc(C(=O)OC)c1 | [CH3] + COC(=O)c1cccc(C([NH])=O)c1 | 93.9
methoxy: CNC(=O)c1cccc(OC)c1 | [CH3] + COc1cccc(C([NH])=O)c1 | 93.3
dimethylamino: CNC(=O)c1cccc(N(C)C)c1 | [CH3] + CN(C)c1cccc(C([NH])=O)c1 | 93.1
ethynyl: C#Cc1cccc(C(=O)NC)c1 | C#Cc1cccc(C([NH])=O)c1 + [CH3] | 93.6
methylthio: CNC(=O)c1cccc(SC)c1 | [CH3] + CSc1cccc(C([NH])=O)c1 | 93.3
mercapto: CNC(=O)c1cccc(S)c1 | [CH3] + [NH]C(=O)c1cccc(S)c1 | 93.4
trifluoromethyl: CNC(=O)c1cccc(C(F)(F)F)c1 | [CH3] + [NH]C(=O)c1cccc(C(F)(F)F)c1 | 93.9
phenyl: CNC(=O)c1cccc(-c2ccccc2)c1 | [CH3] + [NH]C(=O)c1cccc(-c2ccccc2)c1 | 93.2
amino: CNC(=O)c1cccc(N)c1 | [CH3] + [NH]C(=O)c1cccc(N)c1 | 93.3
tert-butyl: CNC(=O)c1cccc(C(C)(C)C)c1 | [CH3] + CC(C)(C)c1cccc(C([NH])=O)c1 | 93.1
ethyl: CCc1cccc(C(=O)NC)c1 | CCc1cccc(C([NH])=O)c1 + [CH3] | 93.1
acetoxy: CNC(=O)c1cccc(OC(C)=O)c1 | [CH3] + CC(=O)Oc1cccc(C([NH])=O)c1 | 93.5
bromo: CNC(=O)c1cccc(Br)c1 | [CH3] + [NH]C(=O)c1cccc(Br)c1 | 93.6
acetyl: CNC(=O)c1cccc(C(C)=O)c1 | [CH3] + CC(=O)c1cccc(C([NH])=O)c1 | 93.7
carboxy: CNC(=O)c1cccc(C(=O)O)c1 | [CH3] + [NH]C(=O)c1cccc(C(=O)O)c1 | 94.0

acetoxy: CSCN(C)C(=O)COC(C)=O | [CH2]N(CSC)C(=O)COC(C)=O + [H] | 93.8
benzyl: CSCN(C)C(=O)CCc1ccccc1 | [CH2]N(CSC)C(=O)CCc1ccccc1 + [H] | 94.6
acetamido: CSCN(C)C(=O)CNC(C)=O | [CH2]N(CSC)C(=O)CNC(C)=O + [H] | 95.1
H: CSCN(C)C(C)=O | [CH2]N(CSC)C(C)=O + [H] | 92.9
methylsulfonyl: CSCN(C)C(=O)CS(C)(=O)=O | [CH2]N(CSC)C(=O)CS(C)(=O)=O + [H] | 94.9
dimethylamino: CSCN(C)C(=O)CN(C)C | [CH2]N(CSC)C(=O)CN(C)C + [H] | 94.6
hydroxy: CSCN(C)C(=O)CO | [CH2]N(CSC)C(=O)CO + [H] | 93.9
ethynyl: C#CCC(=O)N(C)CSC | C#CCC(=O)N([CH2])CSC + [H] | 93.8
nitro: CSCN(C)C(=O)C[N+](=O)[O-] | [CH2]N(CSC)C(=O)C[N+](=O)[O-] + [H] | 95.1
fluoro: CSCN(C)C(=O)CF | [CH2]N(CSC)C(=O)CF + [H] | 94.5
4-cyanophenyl: CSCN(C)C(=O)Cc1ccc(C#N)cc1 | [CH2]N(CSC)C(=O)Cc1ccc(C#N)cc1 + [H] | 93.7
cyano: CSCN(C)C(=O)CC#N | [CH2]N(CSC)C(=O)CC#N + [H] | 94.3
carbamoyl: CSCN(C)C(=O)CC(N)=O | [CH2]N(CSC)C(=O)CC(N)=O + [H] | 94.4
methylthio: CSCC(=O)N(C)CSC | [CH2]N(CSC)C(=O)CSC + [H] | 93.6
amino: CSCN(C)C(=O)CN | [CH2]N(CSC)C(=O)CN + [H] | 93.1
acetyl: CSCN(C)C(=O)CC(C)=O | [CH2]N(CSC)C(=O)CC(C)=O + [H] | 94.4
methyl: CCC(=O)N(C)CSC | [CH2]N(CSC)C(=O)CC + [H] | 92.9
dihydroxyboryl: CSCN(C)C(=O)CB(O)O | [CH2]N(CSC)C(=O)CB(O)O + [H] | 91.2
mercapto: CSCN(C)C(=O)CS | [CH2]N(CSC)C(=O)CS + [H] | 93.9
tert-butyl: CSCN(C)C(=O)CC(C)(C)C | [CH2]N(CSC)C(=O)CC(C)(C)C + [H] | 93.4